**Enthalpies of homolysis of NCc1ccc(N)nc1, calculated (isolated molecules, 298.15 K, from a machine-learned potential, ±2 kJ/mol)**

bond	radicals formed	enthalpy of homolysis (kJ/mol)
C-N	amino radical ([NH2]) + [CH2]c1ccc(N)nc1	305
C-C	[CH2]N + Nc1cc[c]cn1	406
C-N	NCc1cc[c]nc1 + amino radical ([NH2])	438
N-H	[NH]Cc1ccc(N)nc1 + hydrogen atom ([H])	420
C-H	N[CH]c1ccc(N)nc1 + hydrogen atom ([H])	341
C-H	NCc1[c]cc(N)nc1 + hydrogen atom ([H])	469
C-H	NCc1c[c]c(N)nc1 + hydrogen atom ([H])	471
N-H	[NH]c1ccc(CN)cn1 + hydrogen atom ([H])	394
C-H	NCc1[c]nc(N)cc1 + hydrogen atom ([H])	449